Acidities (computed, isolated molecules, 298.15 K, ±0.6 kcal/mol)

**O=COCc1nnnc(NO)c1SCS**

ion formed	atom	deprotonation enthalpy (kcal/mol)
O=COCc1nnnc([N-]O)c1SCS	N	319.4
O=COCc1nnnc(NO)c1SC[S-]	S	320.5
O=COCc1nnnc(N[O-])c1SCS	O	331.7

**NC1CC(C(F)(F)F)CO1**

ion formed	atom	deprotonation enthalpy (kcal/mol)
[NH-]C1CC(C(F)(F)F)CO1	N	376.2

**CN(CC#N)C(=O)CCc1ccccc1**

ion formed	atom	deprotonation enthalpy (kcal/mol)
CN([CH-]C#N)C(=O)CCc1ccccc1	C	355.7
CN(CC#N)C(=O)[CH-]Cc1ccccc1	C	358.6